Calculated conformers of CP(C)O/N=C\[C@H]1C[C@]2([N+](=O)[O-])CCC[C@H]12 (gas phase, atoms numbered as in the SMILES, hydrogens last, ±0.4 kJ/mol)

conformer: shape | relative energy (kJ/mol)
1: C1-P2-O4-N5 160°; P2-O4-N5-C6 171°; N5-C6-C7-C8 -54°; C8-C9-N10-O11 -31° | 0.00
2: C1-P2-O4-N5 104°; P2-O4-N5-C6 -169°; N5-C6-C7-C8 -53°; C8-C9-N10-O11 142° | 0.48
3: C1-P2-O4-N5 -84°; P2-O4-N5-C6 177°; N5-C6-C7-C8 -168°; C8-C9-N10-O11 -28° | 5.25
4: C1-P2-O4-N5 84°; P2-O4-N5-C6 178°; N5-C6-C7-C8 -171°; C8-C9-N10-O11 -28° | 5.79